# Proton affinities, computed (isolated molecules, 298.15 K, ±0.02 eV)

## N#Cc1cnccn1

ion formed: atom, proton affinity (eV)
N#Cc1c[nH+]ccn1: N, 8.539
N#Cc1cncc[nH+]1: N, 8.488
[NH+]#Cc1cnccn1: N, 8.022

## NC(=O)c1cnc(C(=O)O)cn1

NC(=O)c1c[nH+]c(C(=O)O)cn1: N, 8.987
NC(=O)c1cnc(C(=O)O)c[nH+]1: N, 8.852
NC(=[OH+])c1cnc(C(=O)O)cn1: O, 8.780
NC(=O)c1cnc(C(O)=[OH+])cn1: O, 8.424

## NC(=O)c1cnc(C2CC2)cn1

NC(=O)c1cnc(C2CC2)c[nH+]1: N, 9.355
NC(=O)c1c[nH+]c(C2CC2)cn1: N, 9.309
NC(=[OH+])c1cnc(C2CC2)cn1: O, 9.270

## NC(=O)c1cnc(Cc2ccccc2)cn1

NC(=O)c1c[nH+]c(Cc2ccccc2)cn1: N, 9.527
NC(=O)c1cnc(Cc2ccccc2)c[nH+]1: N, 9.386
NC(=[OH+])c1cnc(Cc2ccccc2)cn1: O, 9.226

## NC(=O)c1cnc(Cl)cn1

NC(=[OH+])c1cnc(Cl)cn1: O, 8.917
NC(=O)c1cnc(Cl)c[nH+]1: N, 8.893
NC(=O)c1c[nH+]c(Cl)cn1: N, 8.807

## NC(=O)c1cnc(N)cn1

NC(=[OH+])c1cnc(N)cn1: O, 9.460
NC(=O)c1cnc(N)c[nH+]1: N, 9.419
NC(=O)c1c[nH+]c(N)cn1: N, 9.262
NC(=O)c1cnc([NH3+])cn1: N, 8.539

## NC(=O)c1cnc(O)cn1

NC(=[OH+])c1cnc(O)cn1: O, 9.149
NC(=O)c1cnc(O)c[nH+]1: N, 9.124
NC(=O)c1c[nH+]c(O)cn1: N, 8.883
NC(=O)c1cnc([OH2+])cn1: O, 7.130

## NCc1cnc(Br)cn1

NCc1cnc(Br)c[nH+]1: N, 9.512
[NH3+]Cc1cnc(Br)cn1: N, 9.485
NCc1c[nH+]c(Br)cn1: N, 9.245

## NCc1cnc(C(F)(F)F)cn1

NCc1cnc(C(F)(F)F)c[nH+]1: N, 9.339
[NH3+]Cc1cnc(C(F)(F)F)cn1: N, 9.328
NCc1c[nH+]c(C(F)(F)F)cn1: N, 9.018

## NCc1cnc(C(N)=O)cn1

NCc1cnc(C(N)=O)c[nH+]1: N, 9.612
NC(=O)c1cnc(C[NH3+])cn1: N, 9.510
NCc1c[nH+]c(C(N)=O)cn1: N, 9.395
NCc1cnc(C(N)=[OH+])cn1: O, 9.237

## NCc1cnc(C2CC2)cn1

NCc1cnc(C2CC2)c[nH+]1: N, 9.893
[NH3+]Cc1cnc(C2CC2)cn1: N, 9.739
NCc1c[nH+]c(C2CC2)cn1: N, 9.627

## NCc1cnc(CN)cn1

NCc1c[nH+]c(CN)cn1: N, 9.960
NCc1cnc(C[NH3+])cn1: N, 9.766